# Reaction energies (calculated, gas phase, 298.15 K, ±0.6 kcal/mol)

{"reaction": "FN1CCNCC1 + ClCl (chlorine) -> FN1CCNC(Cl)C1 + Cl (hydrogen chloride)", "type": "chlorination of a saturated carbon", "reaction_enthalpy_kcal_per_mol": -32.5}
{"reaction": "FN1CCNCC1 + ClCl (chlorine) -> FN1CCNCC1Cl + Cl (hydrogen chloride)", "type": "chlorination of a saturated carbon", "reaction_enthalpy_kcal_per_mol": -29.8}
{"reaction": "CC=CC=NC(F)(F)F + O (water) -> CCC(O)C=NC(F)(F)F", "type": "addition of water to the C=C bond", "reaction_enthalpy_kcal_per_mol": -7.1}
{"reaction": "CC=CC=NC(F)(F)F + [H][H] (hydrogen) -> CC=CCNC(F)(F)F", "type": "hydrogenation of the C=N bond", "reaction_enthalpy_kcal_per_mol": -21.5}
{"reaction": "CC=CC=NC(F)(F)F + O (water) -> CC(O)CC=NC(F)(F)F", "type": "addition of water to the C=C bond", "reaction_enthalpy_kcal_per_mol": -7.4}
{"reaction": "CC=CC=NC(F)(F)F + Cl (hydrogen chloride) -> CC(Cl)CC=NC(F)(F)F", "type": "addition of hydrogen chloride to the C=C bond", "reaction_enthalpy_kcal_per_mol": -11.6}
{"reaction": "CC=CC=NC(F)(F)F + C=CC=C (1,3-butadiene) -> CC1CC=CCC1C=NC(F)(F)F", "type": "Diels-Alder reaction with 1,3-butadiene", "reaction_enthalpy_kcal_per_mol": -35.6}
{"reaction": "CC=CC=NC(F)(F)F + Br (hydrogen bromide) -> CC(Br)CC=NC(F)(F)F", "type": "addition of hydrogen bromide to the C=C bond", "reaction_enthalpy_kcal_per_mol": -13.4}
{"reaction": "CC=CC=NC(F)(F)F + Cl (hydrogen chloride) -> CCC(Cl)C=NC(F)(F)F", "type": "addition of hydrogen chloride to the C=C bond", "reaction_enthalpy_kcal_per_mol": -9.3}
{"reaction": "CC=CC=NC(F)(F)F + BrBr (bromine) -> CC(Br)C(Br)C=NC(F)(F)F", "type": "addition of bromine to the C=C bond", "reaction_enthalpy_kcal_per_mol": -23.0}
{"reaction": "O=C(NCO)OCF + ClCl (chlorine) -> O=C(NCO)OC(F)Cl + Cl (hydrogen chloride)", "type": "chlorination of a saturated carbon", "reaction_enthalpy_kcal_per_mol": -28.5}
{"reaction": "O=C(NCO)OCF + O (water) -> O=C(O)NCO + OCF", "type": "hydrolysis of the C(=O)-O bond", "reaction_enthalpy_kcal_per_mol": -0.2}
{"reaction": "O=C(NCO)OCF + O (water) -> NCO + O=C(O)OCF", "type": "hydrolysis of the C(=O)-N bond", "reaction_enthalpy_kcal_per_mol": 9.2}
{"reaction": "O=C(NCO)OCF + ClCl (chlorine) -> O=C(NC(O)Cl)OCF + Cl (hydrogen chloride)", "type": "chlorination of a saturated carbon", "reaction_enthalpy_kcal_per_mol": -29.8}
{"reaction": "O=C(NCO)OCF -> O=CNC(=O)OCF + [H][H] (hydrogen)", "type": "loss of hydrogen from the alcohol", "reaction_enthalpy_kcal_per_mol": 10.3}
{"reaction": "NCCC(=O)O + C (methane) -> CCCN + O=CO (formic acid)", "type": "exchange of groups with methane", "reaction_enthalpy_kcal_per_mol": 11.3}
{"reaction": "NCCC(=O)O + CN (methylamine) -> CNC(=O)CCN + O (water)", "type": "condensation of the acid with methylamine", "reaction_enthalpy_kcal_per_mol": -7.0}
{"reaction": "NCCC(=O)O + C (methane) -> CC(=O)O (acetic acid) + CCN (ethylamine)", "type": "exchange of groups with methane", "reaction_enthalpy_kcal_per_mol": 3.8}
{"reaction": "NCCC(=O)O + ClCl (chlorine) -> NCC(Cl)C(=O)O + Cl (hydrogen chloride)", "type": "chlorination of a saturated carbon", "reaction_enthalpy_kcal_per_mol": -26.8}
{"reaction": "NCCC(=O)O + CO (methanol) -> COC(=O)CCN + O (water)", "type": "esterification with methanol", "reaction_enthalpy_kcal_per_mol": -4.8}
{"reaction": "NCCC(=O)O -> CCN (ethylamine) + O=C=O (carbon dioxide)", "type": "loss of carbon dioxide", "reaction_enthalpy_kcal_per_mol": -5.3}
{"reaction": "NCCC(=O)O + ClCl (chlorine) -> NC(Cl)CC(=O)O + Cl (hydrogen chloride)", "type": "chlorination of a saturated carbon", "reaction_enthalpy_kcal_per_mol": -34.3}